## Calculated conformers (gas phase, atoms numbered as in the SMILES, hydrogens last, machine-learned potential, ±0.4 kJ/mol)

### CS(=O)(=O)c1cc(C=O)c(CCO)c(Cl)c1S(N)(=O)=O

conformer: shape, energy above the lowest (kJ/mol)
- 1: C1-S2-C5-C6 98°; C6-C7-C8-O9 167°; C7-C10-C11-C12 93°; C10-C11-C12-O13 -55°; C11-C12-O13-H30 -52°; hydrogen bond O13-H···O9 2.10 Å; hydrogen bond N18-H···O4 2.06 Å, 0.0
- 2: C1-S2-C5-C6 99°; C6-C7-C8-O9 170°; C7-C10-C11-C12 85°; C10-C11-C12-O13 -173°; C11-C12-O13-H30 70°; hydrogen bond N18-H···O3 2.03 Å, 0.5
- 3: C1-S2-C5-C6 97°; C6-C7-C8-O9 -6°; C7-C10-C11-C12 90°; C10-C11-C12-O13 -66°; C11-C12-O13-H30 170°; hydrogen bond N18-H···O3 2.03 Å, 3.4
- 4: C1-S2-C5-C6 96°; C6-C7-C8-O9 0°; C7-C10-C11-C12 -94°; C10-C11-C12-O13 65°; C11-C12-O13-H30 -172°; hydrogen bond N18-H···O3 2.04 Å, 3.9
- 5: C1-S2-C5-C6 98°; C6-C7-C8-O9 161°; C7-C10-C11-C12 -97°; C10-C11-C12-O13 60°; C11-C12-O13-H30 -177°; hydrogen bond N18-H···O3 2.05 Å, 9.6

### COC(=O)c1snnc1[C@@H](OC)[C@@H]1CCS[C@@H](NN)C[C@H]1C

- 1: C1-O2-C3-O4 0°; O2-C3-C5-S6 -176°; N8-C9-C10-O11 -52°; C9-C10-O11-C12 -67°; C9-C10-C13-C14 -171°, 0.0
- 2: C1-O2-C3-O4 0°; O2-C3-C5-S6 152°; N8-C9-C10-O11 -12°; C9-C10-O11-C12 -73°; C9-C10-C13-C14 -75°, 7.7
- 3: C1-O2-C3-O4 -1°; O2-C3-C5-S6 179°; N8-C9-C10-O11 -21°; C9-C10-O11-C12 -70°; C9-C10-C13-C14 -62°, 8.9
- 4: C1-O2-C3-O4 -1°; O2-C3-C5-S6 53°; N8-C9-C10-O11 -148°; C9-C10-O11-C12 -134°; C9-C10-C13-C14 -67°, 19.8
- 5: C1-O2-C3-O4 1°; O2-C3-C5-S6 -4°; N8-C9-C10-O11 -22°; C9-C10-O11-C12 -70°; C9-C10-C13-C14 -67°, 24.8

### COC(=O)c1snnc1[C@@H](OC)[C@@H]1CCS[C@H](NN)C[C@@H]1C

- 1: C1-O2-C3-O4 0°; O2-C3-C5-S6 0°; N8-C9-C10-O11 -26°; C9-C10-O11-C12 -70°; C9-C10-C13-C14 -67°, 0.0
- 2: C1-O2-C3-O4 -1°; O2-C3-C5-S6 180°; N8-C9-C10-O11 -19°; C9-C10-O11-C12 -72°; C9-C10-C13-C14 -74°, 0.8
- 3: C1-O2-C3-O4 -1°; O2-C3-C5-S6 -171°; N8-C9-C10-O11 -61°; C9-C10-O11-C12 -72°; C9-C10-C13-C14 -171°, 6.2
- 4: C1-O2-C3-O4 -6°; O2-C3-C5-S6 125°; N8-C9-C10-O11 140°; C9-C10-O11-C12 -74°; C9-C10-C13-C14 175°, 9.5
- 5: C1-O2-C3-O4 0°; O2-C3-C5-S6 -1°; N8-C9-C10-O11 -28°; C9-C10-O11-C12 -71°; C9-C10-C13-C14 -70°, 10.3

### COC(=O)c1snnc1[C@@H](OC)[C@H]1CCS[C@@H](NN)C[C@H]1C

- 1: C1-O2-C3-O4 0°; O2-C3-C5-S6 2°; N8-C9-C10-O11 -26°; C9-C10-O11-C12 -70°; C9-C10-C13-C14 177°, 0.0
- 2: C1-O2-C3-O4 0°; O2-C3-C5-S6 -3°; N8-C9-C10-O11 -70°; C9-C10-O11-C12 -75°; C9-C10-C13-C14 57°, 2.8
- 3: C1-O2-C3-O4 -3°; O2-C3-C5-S6 161°; N8-C9-C10-O11 130°; C9-C10-O11-C12 -71°; C9-C10-C13-C14 68°, 2.8
- 4: C1-O2-C3-O4 1°; O2-C3-C5-S6 6°; N8-C9-C10-O11 -49°; C9-C10-O11-C12 -72°; C9-C10-C13-C14 31°, 16.8
- 5: C1-O2-C3-O4 0°; O2-C3-C5-S6 -173°; N8-C9-C10-O11 -56°; C9-C10-O11-C12 -69°; C9-C10-C13-C14 61°, 18.6